Proton affinities of OCc1ccc2cc(Cl)oc2c1, computed (gas phase, 298.15 K, machine-learned potential, ±2 kJ/mol):

ion formed: atom | proton affinity (kJ/mol)
[OH2+]Cc1ccc2cc(Cl)oc2c1: O | 804.0